Heats of reaction, calculated (gas phase, 298.15 K, ±2 kJ/mol)

reaction,heat of reaction (kJ/mol),ΔG (kJ/mol)
CC#CC(O)S + ClCl → CC#CC(O)(S)Cl + Cl,-115,-112
CC#CC(O)S + C → CC#CC + OCS,7,3
CC#CC(O)S → CC#CC(=O)S + [H][H],40,4
CC#CC(O)S + [H][H] → CC=CC(O)S,-176,-134
CC#CC(O)S + ClCl → OC(S)C#CCCl + Cl,-97,-94